# Calculated geometry (gas phase, Å, at the energy minimum)

28
C11H10F3NO3
F -2.658 -0.376 0.223
H 0.691 -0.219 3.631
H -1.279 -1.306 -2.574
O 0.837 1.874 4.772
C 0.339 2.198 1.275
O 0.638 3.645 3.540
C 1.397 -1.651 -3.005
C 0.227 0.001 0.262
C 0.407 -0.575 1.517
C 0.084 -0.873 -0.963
C 0.554 0.213 2.652
F -2.291 -2.405 -0.393
H -1.442 0.336 -1.938
N 0.675 2.433 3.698
O 0.748 -2.666 -3.068
C -2.446 -1.154 -0.845
H 0.054 1.862 -0.810
F -3.567 -1.130 -1.575
H 0.423 -1.652 1.612
C 1.219 -0.593 -1.948
C -1.266 -0.705 -1.667
H 2.195 -1.449 -3.741
C 0.517 1.589 2.507
H 0.316 3.275 1.209
H 1.089 0.369 -2.453
H 0.168 -1.916 -0.654
C 0.195 1.393 0.155
H 2.174 -0.515 -1.418

Structure: O=CC[C@H](CC(F)(F)F)c1ccc([N+](=O)[O-])cc1

23
C8H12F2O
F -2.341 1.524 -1.778
H 1.779 0.446 -0.373
H 0.919 -1.646 1.302
C -0.283 0.860 -0.861
H -1.873 0.718 0.563
C -0.334 -0.566 2.777
H -1.134 -1.283 2.670
C 1.152 -1.154 -1.577
H 2.171 -1.545 -1.749
H 0.278 1.330 1.848
C -0.053 0.327 1.605
C -0.919 0.222 0.377
H -0.216 -0.159 3.769
O 0.196 -1.882 -1.696
H -1.136 -0.830 0.179
H -0.157 1.930 -0.670
F -0.650 1.317 -3.147
H -1.551 -0.233 -2.282
C 1.093 0.301 -1.211
C -1.232 0.777 -2.036
C 0.905 -0.782 1.951
H 1.857 -0.523 2.390
H 1.529 0.851 -2.050

Structure: O=CC[C@H](CC1CC1)C(F)F

27
C11H14OS
C 1.300 -1.050 -0.803
C 2.736 -0.786 -0.448
H -0.445 -0.163 -1.684
C -2.752 -1.651 1.534
H -2.561 -0.686 -0.448
C -1.015 -0.201 0.980
C 2.383 -1.376 -1.788
S -0.669 -0.648 2.602
H 3.212 -1.428 0.277
H -0.466 4.141 -0.705
H 3.052 0.247 -0.425
C -0.122 0.755 0.239
C -2.158 -0.818 0.546
H 0.967 0.888 -1.607
H 0.742 0.982 0.867
C -0.853 2.068 -0.033
H -3.656 -2.221 1.382
H 0.831 -1.891 -0.308
C 0.050 3.204 -0.426
H -2.267 -2.192 3.611
C -2.050 -1.653 2.705
C 0.404 0.130 -1.058
O 1.256 3.152 -0.430
H -1.611 1.947 -0.815
H 2.474 -0.736 -2.654
H 2.621 -2.414 -1.963
H -1.402 2.400 0.854

Structure: O=CC[C@H](CC1CC1)c1cccs1